**Dissociation curves, calculated (isolated molecules, molecules kept rigid in the shapes that they have in contact, zero with the same shapes far apart, ±0.4 kJ/mol)**

CC(=C=O)CO and tetrahydrofuran (C1CCOC1), H···O

distance (Å),interaction energy (kJ/mol)
1.43,-13.5
1.63,-35.3
1.83,-40.0
2.03,-37.6
2.23,-32.8
2.53,-25.1
2.83,-18.8
3.33,-11.5
3.83,-7.2
4.83,-3.1
5.83,-1.5
7.83,-0.5

chloride ([Cl-]) and 2-pyridone (O=c1cccc[nH]1), Cl···H

distance (Å),interaction energy (kJ/mol)
1.75,-77.2
1.95,-102.2
2.15,-108.1
2.35,-104.6
2.55,-97.1
2.85,-83.7
3.15,-70.9
3.65,-53.7
4.15,-41.4
5.15,-26.2
6.15,-16.9
8.15,-9.4

C[P@@H][SiH3] and hydrogen sulfide (S), P···S

distance (Å),interaction energy (kJ/mol)
3.60,-5.1
3.80,-8.9
4.00,-9.8
4.20,-9.3
4.40,-8.2
4.70,-6.3
5.00,-4.7
5.50,-2.9
6.00,-1.8
7.00,-0.7
8.00,-0.3
10.00,-0.1

C#C[C@@H](C)Cl and ethanol (CCO), Cl···H

distance (Å),interaction energy (kJ/mol)
2.61,-10.5
2.81,-17.5
3.01,-19.2
3.21,-18.2
3.41,-16.1
3.71,-12.6
4.01,-9.4
4.51,-5.7
5.01,-3.5
6.01,-1.4
7.01,-0.7
9.01,-0.2

OC[C@@H](S)CS and fluoroform (FC(F)F), O···C

distance (Å),interaction energy (kJ/mol)
2.66,-5.4
2.86,-14.6
3.06,-16.6
3.26,-15.6
3.46,-13.5
3.76,-10.3
4.06,-7.7
4.56,-4.8
5.06,-3.0
6.06,-1.4
7.06,-0.8
9.06,-0.3

N[C@@H](Cl)C(=O)O and ammonia (N), H···N

distance (Å),interaction energy (kJ/mol)
1.32,-17.8
1.52,-50.8
1.72,-57.8
1.92,-54.0
2.12,-46.6
2.42,-34.8
2.72,-25.1
3.22,-14.5
3.72,-8.7
4.72,-3.5
5.72,-1.6
7.72,-0.5